Geometry (calculated, isolated molecules, Å, at the energy minimum):

42
C14H18N6O3S
H 3.15 -0.19 2.41
C 0.10 1.29 3.31
H -0.45 3.40 3.31
S 2.50 -0.32 4.68
N -3.11 -3.80 -3.29
H -1.31 -2.59 -7.19
H -0.55 2.63 1.01
C 1.12 0.53 2.42
H 1.36 0.62 -0.88
C -0.48 0.22 -0.20
C -2.56 -2.63 -2.95
N 0.76 0.72 -0.08
C -1.10 -2.16 -6.22
H -1.72 -0.81 -1.49
H 1.29 3.11 3.39
H -3.83 -4.17 -2.69
H 0.94 -0.07 -4.85
C -1.60 -2.08 -3.99
H 1.23 0.67 6.43
H 0.75 -0.47 2.20
H 0.95 3.56 0.99
C 2.51 0.42 3.04
C 0.00 -0.52 -2.53
H -0.42 0.14 4.89
H -3.00 -4.13 -4.23
C 0.35 2.76 2.95
N -0.13 -1.25 -6.16
H 2.26 1.61 0.94
C 1.21 1.39 1.13
H 2.97 1.41 3.12
C 0.13 -0.78 -4.95
H -0.89 1.04 2.93
C -0.57 -1.15 -3.79
O 1.16 -0.13 -2.59
C 0.45 2.70 1.43
N 0.08 1.01 4.74
N -0.80 -0.37 -1.46
H 1.86 1.89 5.33
O -1.34 0.23 0.66
N -1.83 -2.60 -5.21
C 1.36 0.93 5.38
O -2.82 -2.05 -1.91

Structure: NC(=O)c1ncncc1C(=O)NC(=O)N[C@H]1CC[C@@H]2NCSC[C@@H]21

13
C5H4N2O2
H -2.48 -1.33 -0.52
C -1.50 -0.91 -0.40
C -0.05 0.47 0.38
H 2.15 1.10 0.41
O -1.36 0.16 0.43
O 1.82 1.83 0.96
C 0.07 -2.22 -1.83
C -0.28 -1.19 -0.91
C 0.46 1.60 1.21
H -0.11 2.49 0.98
N 0.33 -3.07 -2.57
H 0.29 1.36 2.26
N 0.65 -0.29 -0.39

Structure: N#Cc1coc(CO)n1

22
C7H10O4S
C -2.02 -2.51 -1.35
H -2.82 -2.25 -2.05
C -1.08 -1.36 -1.17
C 2.38 1.36 2.34
H 2.48 0.28 2.42
H 0.66 -2.34 -1.82
H 1.76 1.76 3.14
C -0.81 1.10 -0.37
O 2.39 1.12 -0.26
H -1.49 -3.38 -1.73
O -0.24 0.20 1.81
O -2.89 -0.04 -0.45
C 0.04 0.87 0.85
C 0.23 -1.42 -1.45
H -2.50 -2.76 -0.41
H 0.90 -0.59 -1.32
C -1.70 -0.11 -0.65
H -0.17 1.35 -1.21
S 1.64 1.75 0.79
H -1.46 1.95 -0.16
H 3.35 1.85 2.32
O 1.36 3.16 0.73

Structure: C=C(C)C(=O)CC(=O)S(C)(=O)=O

26
C11H13NO
C -1.63 1.17 1.61
C -1.20 1.43 0.32
H 1.34 0.38 3.02
H 1.66 1.75 -1.47
C 1.06 0.92 0.97
H 2.10 0.82 0.72
N 0.96 -1.89 -1.12
C 0.15 1.30 -0.02
H 0.73 -2.57 1.28
C 0.35 0.25 -2.31
H 0.59 0.47 -3.35
H -1.06 0.59 3.60
H -0.81 -2.95 -1.07
H -0.71 -0.02 -2.27
H -2.68 1.27 1.86
H 0.05 2.34 -1.89
C 0.63 0.67 2.27
O -1.26 -2.52 1.59
H -1.06 -1.24 -0.69
C 0.59 1.50 -1.45
H 2.27 -0.81 -2.19
C 1.23 -0.89 -1.86
C -0.72 0.79 2.59
C -0.29 -2.41 0.89
H -1.91 1.72 -0.44
C -0.37 -2.08 -0.58

Structure: O=CC/N=C\CCc1ccccc1

29
C9H14N4S2
C 0.20 2.02 -1.12
H -1.26 -1.00 -1.50
C -0.22 -1.30 -1.58
C 0.75 1.10 -2.14
H -1.38 -1.66 1.05
C -1.07 0.74 3.27
H 1.37 -1.12 -0.12
S -0.64 -0.94 3.77
H 0.67 3.00 -1.25
H -0.88 2.15 -1.23
C 0.55 -0.28 -2.36
H -2.12 1.68 1.82
H -1.75 1.12 4.03
H 2.46 0.52 -4.60
H 0.62 -2.36 2.37
N -1.75 0.75 1.99
H 1.24 -0.71 2.28
H -0.17 1.35 3.28
N 1.85 0.48 -3.80
H 0.51 -2.65 -0.05
C 0.38 -1.57 -0.18
H -1.51 0.49 -0.03
H -0.21 -2.22 -2.17
C -0.91 0.38 0.87
C 0.33 -1.31 2.29
C -0.46 -1.08 1.00
S 0.52 1.54 0.61
N 1.58 1.55 -3.08
N 1.27 -0.64 -3.42

Structure: C1N[C@H]2SCc3n[nH]nc3CC[C@H]2CS1

17
C8H6N2S
C 0.47 -2.11 -1.75
C 0.04 -0.44 1.94
H 0.60 -2.66 -2.67
H 0.15 -1.11 2.78
H -0.58 2.79 1.12
H -0.66 3.38 -1.11
C 0.04 -0.14 -0.50
C 0.20 -0.77 -1.74
H -0.34 1.32 3.07
S -0.40 2.24 -1.76
H 0.12 -0.22 -2.67
N 0.58 -2.87 -0.62
C -0.37 1.74 0.96
C 0.18 -0.97 0.64
C -0.24 1.25 -0.31
C -0.23 0.89 2.09
N 0.44 -2.31 0.54

Structure: Sc1cccc2nnccc12